## Dissociation curves (computed, isolated molecules, molecules kept rigid in the shapes that they have in contact, zero with the same shapes far apart, from a machine-learned potential, ±0.1 kcal/mol)

### COC=O and ClCl, O···Cl

distance (Å),energy (kcal/mol)
2.39,-1.1
2.59,-3.1
2.79,-3.5
2.99,-3.3
3.19,-2.8
3.49,-2.1
3.79,-1.5
4.29,-0.9
4.79,-0.5
5.79,-0.2
6.79,-0.1
8.79,0.0

### N and FF, N···F

distance (Å),energy (kcal/mol)
2.22,-0.3
2.42,-1.6
2.62,-1.9
2.82,-1.8
3.02,-1.5
3.32,-1.1
3.62,-0.8
4.12,-0.4
4.62,-0.2
5.62,-0.1
6.62,0.0
8.62,0.0

### C=C[C@@H](C)CC and CC=O, C···C

distance (Å),energy (kcal/mol)
3.05,-1.4
3.25,-2.8
3.45,-3.1
3.65,-2.9
3.85,-2.5
4.15,-1.9
4.45,-1.5
4.95,-0.9
5.45,-0.6
6.45,-0.3
7.45,-0.1
9.45,-0.1

### O=CCBr and Cl, O···Cl

distance (Å),energy (kcal/mol)
2.79,-1.9
2.99,-4.9
3.19,-5.6
3.39,-5.2
3.59,-4.5
3.89,-3.3
4.19,-2.4
4.69,-1.3
5.19,-0.8
6.19,-0.3
7.19,-0.1
9.19,0.0

### O=C[C@@H]1CC1=O and CBr, C···Br

distance (Å),energy (kcal/mol)
3.28,-2.4
3.48,-4.1
3.68,-4.5
3.88,-4.3
4.08,-3.8
4.38,-3.0
4.68,-2.3
5.18,-1.5
5.68,-1.0
6.68,-0.5
7.68,-0.3
9.68,-0.1

### c1cc[nH]c1 and OC=O, C···H

distance (Å),energy (kcal/mol)
1.85,-4.7
2.05,-7.6
2.25,-8.2
2.45,-7.8
2.65,-7.0
2.95,-5.6
3.25,-4.4
3.75,-2.8
4.25,-1.9
5.25,-0.9
6.25,-0.4
8.25,-0.2